## Geometry (computed, gas phase, Å, at the energy minimum)

### CC(=O)O[C@@H]1C[C@@H]1/C=C/Br, C7H9BrO2

19
C7H9BrO2
C 1.2899 0.0763 -0.5958
H 2.2710 0.3079 -0.2121
C 0.2489 1.6916 0.7099
H -0.8033 3.3209 -0.1955
C -0.6800 -1.4733 -0.0564
H -0.4843 -3.0629 1.3513
H 1.4212 -2.0051 0.1022
O 0.3794 1.1502 -0.5281
H -0.6806 3.3825 1.5875
H 2.0118 -1.2211 -2.2314
H -1.3855 -0.8210 -0.5554
H 0.3065 -0.5949 -2.4326
C -0.8182 2.7424 0.7235
O 0.9052 1.3413 1.6525
C -1.1203 -2.3783 0.8120
C 1.1264 -0.8179 -1.7661
H -1.7863 2.2482 0.7978
Br -2.9489 -2.5772 1.2145
C 0.7470 -1.3097 -0.3776

Rotational constants (GHz): 1.434, 0.421, 0.355

### CC(=O)O[C@@H]1C[C@H]1/C=C/Br, C7H9BrO2

19
C7H9BrO2
H 0.2813 1.8912 -3.5074
C -2.1774 -0.2654 1.6342
Br -3.7021 -0.3354 2.7365
C -0.0691 -1.1538 0.7447
C 0.3264 1.0718 -1.5521
H 1.9028 1.8233 -2.7689
C 1.3181 -0.9307 1.3203
H 1.1584 0.3494 -3.3677
H 2.1354 -1.4445 0.8382
H 0.2733 1.0172 1.0616
H -0.0849 -1.7981 -0.1255
H -1.3775 -2.0979 2.2600
C 0.6407 0.1427 0.5474
H 1.4107 -0.7887 2.3864
O -0.7804 1.4083 -1.2226
O 1.1776 0.4181 -0.7282
C -1.2602 -1.2274 1.6260
C 0.9541 1.3063 -2.8914
H -2.1274 0.6136 1.0085

Rotational constants (GHz): 1.979, 0.348, 0.304

### CC(=O)O[C@@H]1C[C@H]1/C=C\Br, C7H9BrO2

19
C7H9BrO2
C -0.8174 1.4992 -1.5541
H -0.1664 -1.8421 3.6553
H 0.8596 -2.8273 2.5800
H -1.4630 0.9803 -2.2557
H -1.8780 3.3126 -1.8609
O 0.5839 -1.2885 0.5199
C 0.5051 -1.8241 2.8050
C 0.9503 -0.3770 -1.7128
H 0.8521 1.2248 -0.1875
C -1.0784 2.7898 -1.3636
C -0.0008 -0.7426 -0.6398
C -0.2120 -1.2591 1.6175
H -0.9681 -1.1565 -0.8819
Br -0.0941 3.8931 -0.1947
C 0.2429 0.7124 -0.9174
H 0.6454 -0.5356 -2.7361
H 1.9999 -0.5168 -1.5065
O -1.3349 -0.8339 1.6044
H 1.3742 -1.2087 3.0289

Rotational constants (GHz): 1.579, 0.408, 0.361

### CC(=O)O[C@@H]1C[C@@H]1/C=C/C(F)F, C8H10F2O2

22
C8H10F2O2
C -1.2562 -1.9281 0.9203
H 0.8508 -2.2450 1.6249
C -1.2417 2.3280 -0.7697
H -0.9137 3.0616 -0.0351
O 0.7820 -1.3493 -0.2652
H -0.7402 -0.6854 2.6737
C -1.2741 0.9426 -0.2463
H -1.7231 -1.8176 -0.0467
C -0.7424 -0.6754 1.5938
F -0.3972 2.4035 -1.8437
O 2.2779 -0.0940 0.8534
C 2.2976 -0.1027 -1.5574
H 1.5699 0.5838 -1.9894
H 2.3579 -0.9782 -2.1981
C 0.2046 -1.6794 0.9713
H -0.5227 1.4829 1.6156
H 3.2609 0.3888 -1.4847
H -1.6699 -2.7000 1.5495
F -2.4667 2.7020 -1.2302
C -0.8631 0.6640 0.9909
H -1.6201 0.1853 -0.9376
C 1.8296 -0.4872 -0.1895

Rotational constants (GHz): 1.243, 0.655, 0.494

### CC(=O)O[C@@H]1C[C@@H]1/C=C\C(F)F, C8H10F2O2

22
C8H10F2O2
O 1.6347 0.0367 1.1516
H 1.6084 -1.1932 -1.0173
H 0.3856 0.6741 -2.1669
C -0.9809 2.0725 -1.1032
C 0.9345 -1.9721 -1.3664
H -2.0714 -0.4015 -0.7024
C 0.1331 0.0102 3.0332
H -1.0856 -2.6006 -0.7959
C -0.3005 0.7394 -1.3346
H 1.0976 2.1280 -0.2860
O -0.2345 1.2869 1.0928
H -0.8027 2.8759 -1.8002
H -1.9739 2.0300 -0.6796
C -1.0323 -0.5027 -0.9910
F 1.3283 -3.1511 -0.8165
H -0.1788 0.8827 3.6008
C 0.6236 0.4173 1.6793
H 0.9186 -0.5260 3.5526
C 0.1308 1.6539 -0.2178
H -0.7332 -0.6381 2.9120
C -0.4963 -1.7237 -1.0251
F 1.0947 -2.0987 -2.7190

Rotational constants (GHz): 1.238, 0.673, 0.508

### CC(=O)O[C@@H]1C[C@@H]1/C=C\C1CCC1, C11H16O2

29
C11H16O2
C 2.4577 -2.2521 -0.9814
H 0.0149 -1.1076 2.3528
C 1.9663 0.7856 2.6171
H -1.7723 -1.3363 0.8149
H 1.7402 -2.8920 -0.4697
C -1.1513 -0.4470 0.7520
H -0.7940 0.0164 -2.4217
C -0.1521 -0.3156 1.6320
H -0.8063 1.3477 -0.3509
C -2.9600 1.0196 -0.4369
C 2.1668 0.6854 1.1499
O 1.7088 0.0095 -1.3335
C 2.1780 -0.8284 -0.6097
H -3.1992 1.9739 0.0282
C 0.7716 0.8441 1.6897
C -1.6620 -0.0426 -1.7707
C -2.8239 0.9534 -1.9724
H -2.0289 -1.0701 -1.7453
H 0.3308 1.8170 1.5252
H -3.6861 0.6259 -2.5483
C -1.4999 0.5075 -0.3300
O 2.5238 -0.5940 0.6772
H -2.4644 1.8987 -2.3761
H 2.6103 1.4966 0.5935
H -3.6538 0.2610 -0.0723
H 2.2886 1.6860 3.1159
H 3.4536 -2.5396 -0.6546
H 2.3551 -2.3733 -2.0536
H 2.0877 -0.1297 3.1784

Rotational constants (GHz): 1.175, 0.542, 0.428